**Conformers of C=C(/C=C/c1ccc(N)cc1)C(C)=O, calculated (isolated molecules, atoms numbered as in the SMILES, hydrogens last, ±0.1 kcal/mol)**

| conformer | shape | relative energy (kcal/mol) |
| --- | --- | --- |
| 1 | C1-C2-C3-C4 -27°; C3-C4-C5-C6 175°; C7-C8-N9-H21 -26°; C1-C2-C12-C13 8° | 0.00 |
| 2 | C1-C2-C3-C4 178°; C3-C4-C5-C6 174°; C7-C8-N9-H21 26°; C1-C2-C12-C13 2° | 0.32 |
| 3 | C1-C2-C3-C4 -37°; C3-C4-C5-C6 167°; C7-C8-N9-H21 -27°; C1-C2-C12-C13 178° | 1.58 |
| 4 | C1-C2-C3-C4 -165°; C3-C4-C5-C6 -172°; C7-C8-N9-H21 -26°; C1-C2-C12-C13 -135° | 2.07 |